Bond strengths (computed, gas phase, 298.15 K, machine-learned potential, ±2 kJ/mol)

**O=[N+]([O-])C1CC(c2ccccc2)CO1**

bond	radicals formed	bond dissociation enthalpy (kJ/mol)
C-H	O=[N+]([O-])C1CC(c2cc[c]cc2)CO1 + hydrogen atom, [H]	473.5
C-H	O=[N+]([O-])C1CC(c2c[c]ccc2)CO1 + hydrogen atom, [H]	471.8
C-H	O=[N+]([O-])C1CC(c2[c]cccc2)CO1 + hydrogen atom, [H]	468.5
C-C	O=[N+]([O-])C1C[CH]CO1 + phenyl radical, [c]1ccccc1	423.1
C-H	O=[N+]([O-])C1[CH]C(c2ccccc2)CO1 + hydrogen atom, [H]	411.5
C-H	O=[N+]([O-])C1CC(c2ccccc2)[CH]O1 + hydrogen atom, [H]	403.0
C-H	O=[N+]([O-])[C]1CC(c2ccccc2)CO1 + hydrogen atom, [H]	385.5
C-H	O=[N+]([O-])C1C[C](c2ccccc2)CO1 + hydrogen atom, [H]	359.4
C-N	O=[N+][O-] + [CH]1CC(c2ccccc2)CO1	251.7

**O=[N+]([O-])C1COC(Br)C1**

bond	radicals formed	bond dissociation enthalpy (kJ/mol)
C-H	O=[N+]([O-])C1CO[C](Br)C1 + hydrogen atom, [H]	409.6
C-H	O=[N+]([O-])C1[CH]C(Br)OC1 + hydrogen atom, [H]	405.6
C-H	O=[N+]([O-])C1[CH]OC(Br)C1 + hydrogen atom, [H]	401.0
C-H	O=[N+]([O-])[C]1COC(Br)C1 + hydrogen atom, [H]	398.0
C-Br	O=[N+]([O-])C1C[CH]OC1 + bromine atom, [Br]	286.7
C-N	O=[N+][O-] + BrC1C[CH]CO1	243.7